**Reaction energies (calculated, isolated molecules, 298.15 K, ±3 kJ/mol)**

reaction	reaction enthalpy (kJ/mol)	Gibbs energy of reaction (kJ/mol)	log10 K
ON=Cc1cnno1 + chlorine (ClCl) = ON=Cc1onnc1Cl + hydrogen chloride (Cl)	-96.0	-95.4	16.7
ON=Cc1cnno1 + nitric acid (O[N+](=O)[O-]) = O=[N+]([O-])c1nnoc1C=NO + water (O)	-71.7	-66.7	11.7
ON=Cc1cnoc1 + chlorine (ClCl) = ON=Cc1conc1Cl + hydrogen chloride (Cl)	-110.7	-108.6	19.0
ON=Cc1cnoc1 + nitric acid (O[N+](=O)[O-]) = O=[N+]([O-])c1oncc1C=NO + water (O)	-83.0	-78.9	13.8
ON=Cc1conc1O + methane (C) = C=NO + Cc1conc1O	35.2	24.2	-4.2
ON=Cc1conc1O + nitric acid (O[N+](=O)[O-]) = O=[N+]([O-])c1onc(O)c1C=NO + water (O)	-89.0	-83.3	14.6
ON=Cc1cscn1 + chlorine (ClCl) = ON=Cc1ncsc1Cl + hydrogen chloride (Cl)	-92.6	-92.8	16.3
ON=Cc1cscn1 + chlorine (ClCl) = ON=Cc1csc(Cl)n1 + hydrogen chloride (Cl)	-110.8	-108.8	19.1
ON=Cc1ncc[nH]1 + methane (C) = C=NO + Cc1ncc[nH]1	41.1	28.7	-5.0
ON=Cc1ncc[nH]1 + hydrogen ([H][H]) = ONCc1ncc[nH]1	-49.1	-14.9	2.6
ON=Cc1ncccn1 + chlorine (ClCl) = ON=Cc1ncc(Cl)cn1 + hydrogen chloride (Cl)	-111.6	-109.9	19.3
ON=Cc1ncccn1 + nitric acid (O[N+](=O)[O-]) = O=[N+]([O-])c1ccnc(C=NO)n1 + water (O)	-105.7	-103.7	18.2
ON=Cc1ncno1 + hydrogen ([H][H]) = ONCc1ncno1	-67.7	-32.7	5.7
ON=Cc1ncno1 + nitric acid (O[N+](=O)[O-]) = O=[N+]([O-])c1noc(C=NO)n1 + water (O)	-62.7	-57.0	10.0
ON=Cc1ncns1 + chlorine (ClCl) = ON=Cc1nc(Cl)ns1 + hydrogen chloride (Cl)	-113.6	-111.5	19.5